Calculated reaction enthalpies from bond strengths (isolated molecules, 298.15 K, bond dissociation enthalpies in kJ/mol, ±2 kJ/mol):

N#CC1CCCC(C#N)O1 + Cl → N#CC1CCCC(Cl)O1 + C#N
Broken: C-C in N#CC1CCCC(C#N)O1 478, Cl-H in Cl 431
Formed: C-Cl in N#CC1CCCC(Cl)O1 355, C-H in C#N 528
ΔH = 909 - 883 = 26 kJ/mol

COC(=O)CC=NCC(N)=O + O → COC(=O)CC=NCO + NC=O
Broken: C-C in COC(=O)CC=NCC(N)=O 323, O-H in O 496
Formed: C-O in COC(=O)CC=NCO 356, C-H in NC=O 393
ΔH = 819 - 749 = 70 kJ/mol

CC(=O)CC1CC(=O)OC1=O + S → CS + O=CCC1CC(=O)OC1=O
Broken: C-C in CC(=O)CC1CC(=O)OC1=O 364, S-H in S 380
Formed: C-S in CS 311, C-H in O=CCC1CC(=O)OC1=O 380
ΔH = 744 - 691 = 53 kJ/mol